Calculated conformers (gas phase, atoms numbered as in the SMILES, hydrogens last, ±0.4 kJ/mol)

C=C(c1nsc(CC)n1)C(C)C

conformer: shape | energy above the lowest (kJ/mol)
1: C1-C2-C3-N4 -174°; S5-C6-C7-C8 119°; C1-C2-C10-C11 18° | 0.0
2: C1-C2-C3-N4 -172°; S5-C6-C7-C8 -105°; C1-C2-C10-C11 17° | 0.1
3: C1-C2-C3-N4 172°; S5-C6-C7-C8 -130°; C1-C2-C10-C11 106° | 0.2
4: C1-C2-C3-N4 -177°; S5-C6-C7-C8 -110°; C1-C2-C10-C11 116° | 4.1
5: C1-C2-C3-N4 19°; S5-C6-C7-C8 112°; C1-C2-C10-C11 12° | 4.3

O=C(C[C@H]1CO1)[C@H](O)Oc1ccccc1

1: O1-C2-C3-C4 -100°; C2-C3-C4-C5 -141°; O1-C2-C7-O8 8°; C2-C7-O8-H22 -20°; C2-C7-O9-C10 -163°; hydrogen bond O8-H···O1 2.06 Å | 0.0
2: O1-C2-C3-C4 -39°; C2-C3-C4-C5 -149°; O1-C2-C7-O8 1°; C2-C7-O8-H22 -12°; C2-C7-O9-C10 -162°; hydrogen bond O8-H···O1 2.03 Å | 1.5
3: O1-C2-C3-C4 -7°; C2-C3-C4-C5 95°; O1-C2-C7-O8 1°; C2-C7-O8-H22 -13°; C2-C7-O9-C10 -163°; hydrogen bond O8-H···O1 2.02 Å | 1.5
4: O1-C2-C3-C4 -58°; C2-C3-C4-C5 -146°; O1-C2-C7-O8 4°; C2-C7-O8-H22 -14°; C2-C7-O9-C10 -163°; hydrogen bond O8-H···O1 2.04 Å | 1.9
5: O1-C2-C3-C4 -136°; C2-C3-C4-C5 -147°; O1-C2-C7-O8 -135°; C2-C7-O8-H22 -67°; C2-C7-O9-C10 -161°; hydrogen bond O8-H···O6 1.87 Å | 3.6

COC[C@H]1C(=O)NC(=O)[C@@H]1C1CC1

1: C1-O2-C3-C4 175°; O2-C3-C4-C5 -66°; C8-C10-C11-C12 83° | 0.0
2: C1-O2-C3-C4 174°; O2-C3-C4-C5 -62°; C8-C10-C11-C12 38° | 1.3
3: C1-O2-C3-C4 -179°; O2-C3-C4-C5 -179°; C8-C10-C11-C12 158° | 3.6
4: C1-O2-C3-C4 -180°; O2-C3-C4-C5 178°; C8-C10-C11-C12 39° | 3.7
5: C1-O2-C3-C4 -76°; O2-C3-C4-C5 -176°; C8-C10-C11-C12 86° | 5.5